Computed geometry (gas phase, Å, at the energy minimum)

23
C9H12O2
O -0.0183 -0.7756 1.8620
C -0.2711 2.4655 -0.8689
C -0.6767 2.1723 -2.1676
C 0.0644 1.4394 0.0061
H -1.7051 -1.9738 1.7800
H -0.9353 2.9709 -2.8482
H 2.3291 -1.3139 -0.3794
H -1.9709 -0.2613 1.3778
C 0.4111 -0.9968 0.5283
C -1.4128 -0.9476 2.0186
H 2.3206 -0.1408 0.9471
H -0.2137 3.4934 -0.5396
H -0.4865 -1.2090 -2.0288
H -1.0716 0.6148 -3.5907
H 0.3723 1.6611 1.0189
C -0.0073 0.1092 -0.4072
C -0.4208 -0.1777 -1.7054
C -0.7517 0.8486 -2.5851
O 2.3227 -2.1535 1.4612
H -1.6461 -0.7384 3.0583
H 0.0085 -1.9538 0.1733
C 1.9238 -1.1036 0.6085
H 1.8353 -2.0295 2.2807

Structure: CO[C@H](CO)c1ccccc1